Proton affinities (calculated, isolated molecules, 298.15 K, ±0.5 kcal/mol)

N#CC1CCC1N:

ion formed	atom	proton affinity (kcal/mol)
N#CC1CCC1[NH3+]	N	211.4
[NH+]#CC1CCC1N	N	196.2

NCc1ccc2cc(C(N)=O)oc2c1:

ion formed	atom	proton affinity (kcal/mol)
NC(=O)c1cc2ccc(C[NH3+])cc2o1	N	218.9
NCc1ccc2cc(C(N)=[OH+])oc2c1	O	216.0